# Isomers, computed (isolated molecules, 298.15 K)

## C6H12O4 (±0.02 eV)

| isomer | enthalpy above the lowest of these (eV) |
| --- | --- |
| CC(=O)OC[C@H](O)CCO | 0.007 |
| COCC(COC)C(=O)O | 0.742 |
| CC(=O)CC[C@H](O)C(O)O | 0.000 |
| O=C(O)CCOCCCO | 0.128 |
| COCOCOC[C@H]1CO1 | 2.707 |
| O=C[C@H](O)[C@@H](O)CCCO | 0.647 |

## C8H15NO3 (±0.01 eV)

| isomer | enthalpy above the lowest of these (eV) |
| --- | --- |
| COC(=O)[C@H]1CO[C@H](N(C)C)C1 | 0.000 |
| COC(=O)[C@H]1CO[C@@H](N(C)C)C1 | 0.012 |

## C6H12OS (±0.008 eV)

| isomer | enthalpy above the lowest of these (eV) |
| --- | --- |
| CS[C@H]1CC[C@@H]1CO | 0.003 |
| CS[C@H]1CC[C@H]1CO | 0.000 |

## C10H16OS (±0.01 eV)

| isomer | enthalpy above the lowest of these (eV) |
| --- | --- |
| C=C[C@H](S/C=C\C(C)=O)C(C)C | 0.079 |
| C=C[C@H](S/C=C/C(C)=O)C(C)C | 0.000 |

## C9H12O3 (±0.01 eV)

| isomer | enthalpy above the lowest of these (eV) |
| --- | --- |
| O=CCC(=O)/C=C(/O)C1CCC1 | 0.468 |
| O=CCC(=O)/C=C(\O)C1CCC1 | 0.000 |

## C13H14O2 (±0.011 eV)

| isomer | enthalpy above the lowest of these (eV) |
| --- | --- |
| C=C(/C=C\C(C)=O)c1ccc(OC)cc1 | 0.212 |
| C=C(/C=C/C(C)=O)c1ccc(OC)cc1 | 0.000 |

## C5H11BO3 (±0.008 eV)

| isomer | enthalpy above the lowest of these (eV) |
| --- | --- |
| CC/C=C(/O)CB(O)O | 0.027 |
| CC/C=C(\O)CB(O)O | 0.000 |

## C4H6BNO4S (±0.02 eV)

| isomer | enthalpy above the lowest of these (eV) |
| --- | --- |
| O=C1NC(=O)[C@H](B(O)O)[C@H]1S | 0.000 |
| C[S@](=O)c1cc(B(O)O)no1 | 3.446 |